## Conformers, calculated (isolated molecules, atoms numbered as in the SMILES, hydrogens last, ±0.4 kJ/mol)

### COC/C(=C/c1ccccc1)C1CC1

| conformer | shape | ΔE (kJ/mol) |
| --- | --- | --- |
| 1 | C1-O2-C3-C4 69°; O2-C3-C4-C5 -121°; C4-C5-C6-C7 145°; C3-C4-C12-C13 136° | 0.0 |
| 2 | C1-O2-C3-C4 179°; O2-C3-C4-C5 -3°; C4-C5-C6-C7 -37°; C3-C4-C12-C13 135° | 0.8 |
| 3 | C1-O2-C3-C4 176°; O2-C3-C4-C5 121°; C4-C5-C6-C7 -145°; C3-C4-C12-C13 -136° | 1.4 |
| 4 | C1-O2-C3-C4 -81°; O2-C3-C4-C5 -12°; C4-C5-C6-C7 37°; C3-C4-C12-C13 -137° | 3.0 |

### COC/C(=C\c1ccccc1)C1CC1

| conformer | shape | ΔE (kJ/mol) |
| --- | --- | --- |
| 1 | C1-O2-C3-C4 179°; O2-C3-C4-C5 97°; C4-C5-C6-C7 -38°; C3-C4-C12-C13 151° | 0.0 |
| 2 | C1-O2-C3-C4 178°; O2-C3-C4-C5 99°; C4-C5-C6-C7 -41°; C3-C4-C12-C13 -85° | 0.2 |
| 3 | C1-O2-C3-C4 69°; O2-C3-C4-C5 -130°; C4-C5-C6-C7 138°; C3-C4-C12-C13 158° | 1.6 |
| 4 | C1-O2-C3-C4 -69°; O2-C3-C4-C5 127°; C4-C5-C6-C7 46°; C3-C4-C12-C13 -88° | 1.6 |
| 5 | C1-O2-C3-C4 -67°; O2-C3-C4-C5 134°; C4-C5-C6-C7 -139°; C3-C4-C12-C13 -154° | 3.8 |